# Reaction enthalpies from bond strengths (calculated, isolated molecules, 298.15 K, bond dissociation enthalpies in kJ/mol, ±2 kJ/mol)

c1ccc(CC2CCN2)cc1 + F (hydrogen fluoride) → Fc1ccccc1 (fluorobenzene) + CC1CCN1; broken C-C in c1ccc(CC2CCN2)cc1 432, F-H in F (hydrogen fluoride) 570; formed C-F in Fc1ccccc1 (fluorobenzene) 530, C-H in CC1CCN1 423; ΔH 1002 - 953 = 49 kJ/mol